Conformers, calculated (isolated molecules, atoms numbered as in the SMILES, hydrogens last, ±0.1 kcal/mol)

NN[C@H]1CN[C@H](F)[C@@H]2CC[C@@H]21

| conformer | shape | relative energy (kcal/mol) |
| --- | --- | --- |
| 1 | H12-N1-N2-C3 -148°; N1-N2-C3-C4 -178° | 0.00 |
| 2 | H12-N1-N2-C3 33°; N1-N2-C3-C4 177° | 0.25 |
| 3 | H12-N1-N2-C3 26°; N1-N2-C3-C4 -63°; hydrogen bond N1-H···N5 2.22 Å | 0.99 |
| 4 | H12-N1-N2-C3 28°; N1-N2-C3-C4 69° | 1.21 |
| 5 | H12-N1-N2-C3 -156°; N1-N2-C3-C4 74° | 1.31 |

NN[C@H]1CN[C@@H](F)[C@H]2CC[C@H]21

| conformer | shape | relative energy (kcal/mol) |
| --- | --- | --- |
| 1 | H12-N1-N2-C3 87°; N1-N2-C3-C4 177° | 0.00 |
| 2 | H12-N1-N2-C3 -85°; N1-N2-C3-C4 178° | 0.24 |
| 3 | H12-N1-N2-C3 88°; N1-N2-C3-C4 71° | 0.25 |
| 4 | H12-N1-N2-C3 -32°; N1-N2-C3-C4 61° | 0.82 |
| 5 | H12-N1-N2-C3 -89°; N1-N2-C3-C4 -65° | 1.81 |

NN[C@H]1CN[C@@H](F)[C@H]2CC[C@@H]21

| conformer | shape | relative energy (kcal/mol) |
| --- | --- | --- |
| 1 | H12-N1-N2-C3 -31°; N1-N2-C3-C4 174°; N2 on C3 equatorial; F7 on C6 axial; C9 on C8 equatorial; C10 on C11 equatorial | 0.00 |
| 2 | H12-N1-N2-C3 151°; N1-N2-C3-C4 61°; N2 on C3 equatorial; F7 on C6 axial; C9 on C8 equatorial; C10 on C11 equatorial | 0.71 |
| 3 | H12-N1-N2-C3 156°; N1-N2-C3-C4 176°; N2 on C3 equatorial; F7 on C6 axial; C9 on C8 equatorial; C10 on C11 equatorial | 1.07 |
| 4 | H12-N1-N2-C3 -32°; N1-N2-C3-C4 -75°; N2 on C3 equatorial; F7 on C6 axial; C9 on C8 equatorial; C10 on C11 equatorial | 1.33 |
| 5 | H12-N1-N2-C3 -86°; N1-N2-C3-C4 -63°; N2 on C3 equatorial; F7 on C6 axial; C9 on C8 equatorial; C10 on C11 equatorial | 1.76 |

NN[C@H]1CN[C@](N)(CCCOC(=O)c2cccnn2)S1

| conformer | shape | relative energy (kcal/mol) |
| --- | --- | --- |
| 1 | H21-N1-N2-C3 86°; N1-N2-C3-C4 -71°; N5-C6-N7-H28 175°; N5-C6-C8-C9 66°; C6-C8-C9-C10 -167° | 0.00 |
| 2 | H21-N1-N2-C3 87°; N1-N2-C3-C4 -72°; N5-C6-N7-H28 53°; N5-C6-C8-C9 -171°; C6-C8-C9-C10 -64° | 0.68 |
| 3 | H21-N1-N2-C3 -154°; N1-N2-C3-C4 77°; N5-C6-N7-H28 74°; N5-C6-C8-C9 -49°; C6-C8-C9-C10 81° | 0.82 |
| 4 | H21-N1-N2-C3 159°; N1-N2-C3-C4 -62°; N5-C6-N7-H28 57°; N5-C6-C8-C9 168°; C6-C8-C9-C10 62° | 1.49 |
| 5 | H21-N1-N2-C3 158°; N1-N2-C3-C4 -64°; N5-C6-N7-H28 58°; N5-C6-C8-C9 -51°; C6-C8-C9-C10 -176° | 2.53 |